**Calculated conformers (gas phase, atoms numbered as in the SMILES, hydrogens last, ±0.004 eV)**

C[Si](C)(C)N(N)[C@@H]1CCCCCOC1

conformer  shape                                                      relative energy (eV)
1          C1-Si2-N5-N6 -60°; Si2-N5-N6-H24 105°; Si2-N5-C7-C8 -83°   0.000
2          C1-Si2-N5-N6 -179°; Si2-N5-N6-H24 -43°; Si2-N5-C7-C8 57°   0.041
3          C1-Si2-N5-N6 179°; Si2-N5-N6-H24 105°; Si2-N5-C7-C8 -101°  0.071
4          C1-Si2-N5-N6 -60°; Si2-N5-N6-H24 100°; Si2-N5-C7-C8 67°    0.071
5          C1-Si2-N5-N6 -60°; Si2-N5-N6-H24 73°; Si2-N5-C7-C8 -145°   0.108

C[Si](C)(C)N(N)c1ccsn1

conformer  shape                                                     relative energy (eV)
1          C1-Si2-N5-N6 61°; Si2-N5-N6-H21 -125°; Si2-N5-C7-C8 3°    0.000
2          C1-Si2-N5-N6 118°; Si2-N5-N6-H21 -124°; Si2-N5-C7-C8 -1°  0.032
3          C1-Si2-N5-N6 113°; Si2-N5-N6-H21 59°; Si2-N5-C7-C8 -180°  0.033

C[Si](C)(C)N(N)c1ncc(COC=O)o1

conformer  shape                                                                                                 relative energy (eV)
1          C1-Si2-N5-N6 -59°; Si2-N5-N6-H25 122°; Si2-N5-C7-N8 -170°; C9-C10-C11-O12 110°; C10-C11-O12-C13 180°  0.000
2          C1-Si2-N5-N6 55°; Si2-N5-N6-H25 122°; Si2-N5-C7-N8 -172°; C9-C10-C11-O12 109°; C10-C11-O12-C13 180°   0.001
3          C1-Si2-N5-N6 162°; Si2-N5-N6-H25 -126°; Si2-N5-C7-N8 -173°; C9-C10-C11-O12 102°; C10-C11-O12-C13 90°  0.002
4          C1-Si2-N5-N6 6°; Si2-N5-N6-H25 122°; Si2-N5-C7-N8 -174°; C9-C10-C11-O12 110°; C10-C11-O12-C13 180°    0.013
5          C1-Si2-N5-N6 121°; Si2-N5-N6-H25 121°; Si2-N5-C7-N8 2°; C9-C10-C11-O12 -98°; C10-C11-O12-C13 82°      0.049